Calculated forces (kcal/mol/Å, ±0.2) and positions (Å), distorted molecules. Atoms in the order of the SMILES, hydrogens last

**COCC=C=CC(F)(F)F**

Energy above the relaxed shape: 22.2 kcal/mol

17
forces, positions
C 44.9 10.3 -38.2 1.022 -1.258 -2.343
O -38.1 62.1 43.6 2.095 -1.132 -1.415
C 14.7 -94.8 3.0 1.658 -0.061 -0.374
C -34.1 78.0 -32.7 0.601 -0.679 0.545
C 150.9 -81.9 -23.2 -0.570 -0.065 0.761
C -129.8 58.3 -11.5 -1.668 0.468 0.944
C 35.3 31.4 68.1 -1.924 1.527 1.928
F 9.8 -43.7 3.2 -2.310 2.765 1.477
F -12.2 4.6 -16.6 -2.809 1.134 2.856
F -22.0 7.6 -27.1 -0.771 1.716 2.688
H -16.6 -10.2 9.5 0.127 -1.637 -1.911
H -21.2 8.5 5.6 1.478 -1.957 -3.079
H 5.1 -20.8 12.7 0.800 -0.280 -2.867
H 6.7 5.4 0.0 2.551 0.091 0.210
H -9.0 31.6 -25.4 1.300 0.814 -0.810
H 9.4 -45.0 28.3 0.874 -1.543 1.022
H 6.1 -1.5 0.8 -2.554 0.222 0.354

**COC(=O)/C=C/C=C\c1ccncc1**

Energy above the relaxed shape: 223.8 kcal/mol

25
forces, positions
C 35.7 -115.6 -171.7 -3.085 -2.420 -3.452
O 59.7 145.3 276.4 -3.084 -2.073 -2.277
C -165.3 -70.5 35.2 -1.814 -1.355 -1.717
O 71.0 15.1 -53.2 -0.898 -1.134 -2.366
C 141.9 133.2 12.7 -2.109 -1.163 -0.287
C -46.5 -146.1 -131.8 -0.974 -0.136 0.199
C -44.8 85.4 154.0 -0.976 0.223 1.459
C 23.8 48.5 -22.3 0.044 0.865 2.140
C -201.8 -282.4 -33.0 1.485 1.320 1.688
C -43.4 267.0 176.5 2.070 2.403 1.639
C 137.0 179.2 -32.5 3.358 2.469 1.613
N 58.6 -59.9 -6.8 4.075 1.731 0.826
C -107.3 -27.9 18.1 3.580 0.542 0.614
C 168.4 7.1 -66.3 2.076 0.238 1.133
H -37.2 1.7 -45.4 -3.986 -2.983 -3.454
H -12.2 -7.4 -4.0 -2.814 -1.672 -4.210
H 12.8 9.1 -33.9 -2.407 -3.310 -3.465
H -29.4 -21.9 -6.4 -2.950 -0.893 0.304
H -27.6 1.7 5.7 -0.018 -0.080 -0.380
H 66.1 -19.8 -31.4 -2.057 0.325 2.043
H -15.6 1.0 27.1 -0.148 1.338 3.063
H 26.9 -42.4 -76.6 1.571 3.239 2.587
H -45.9 -83.7 -3.3 3.963 3.643 1.819
H -2.2 6.2 2.6 4.117 -0.205 0.029
H -22.6 -23.2 10.2 1.776 -0.720 0.828

**C#C/C=C\N[C@@H](C=C)C(F)F**

Energy above the relaxed shape: 161.1 kcal/mol

20
forces, positions
C -47.8 -13.1 -52.1 -2.329 -2.937 -0.064
C 31.4 1.2 37.0 -1.434 -2.457 0.550
C 47.5 62.0 44.3 -0.456 -2.063 1.465
C 1.2 16.9 14.5 0.026 -0.753 1.458
N -403.5 -562.4 234.6 -0.493 0.436 0.485
C 497.2 465.6 -222.9 0.322 1.151 0.299
C -85.6 -23.5 74.1 1.460 0.909 -0.986
C 111.9 -9.2 -66.5 1.482 -0.271 -1.498
C -19.0 103.5 -81.8 -0.373 2.353 -0.174
F 23.4 9.9 58.2 -1.101 2.029 -1.407
F -9.2 -45.5 13.6 0.390 3.497 -0.571
H 1.6 -4.4 8.4 -3.052 -3.162 -0.820
H -15.5 16.8 -40.7 -0.093 -2.695 2.351
H -54.0 -24.3 -51.2 0.864 -0.347 2.251
H -4.1 15.4 -20.4 -1.061 -0.093 -0.152
H -12.1 -15.7 29.7 1.075 1.578 0.966
H 48.2 67.1 -21.6 2.048 1.661 -1.279
H -64.1 -74.2 40.1 1.066 -1.075 -1.103
H -35.2 24.2 5.2 2.381 -0.644 -2.112
H -12.2 -10.3 -2.5 -1.049 2.793 0.551